A distorted molecule, calculated positions (Å), displacements from the relaxed shape (Å), forces (eV/Å, ±0.009) and work on the way back, half of force times distance (eV). Atoms in the order of the SMILES, hydrogens last

COC/C=C/c1cccc(C(C)=O)c1

Positions:
C1 1.190 3.003 -4.234
O2 0.862 2.113 -3.376
C3 0.657 2.608 -2.008
C4 0.456 1.587 -1.026
C5 0.283 0.431 -1.293
C6 0.180 -0.501 -0.292
C7 0.252 -1.914 -0.622
C8 -0.024 -3.059 0.460
C9 -0.312 -2.679 1.775
C10 -0.539 -1.374 1.975
C11 -1.007 -0.895 3.385
C12 -1.429 -2.084 4.384
O13 -1.305 0.228 3.653
C14 -0.362 -0.299 1.011
H15 1.080 2.476 -5.309
H16 2.081 3.451 -4.017
H17 0.317 3.919 -4.350
H18 -0.234 3.462 -1.987
H19 1.649 3.322 -1.794
H20 0.263 2.000 0.041
H21 0.344 0.145 -2.231
H22 0.598 -2.262 -1.541
H23 0.168 -4.029 -0.046
H24 -0.499 -3.386 2.392
H25 -1.989 -2.712 3.945
H26 -1.557 -1.598 5.263
H27 -0.376 -2.646 4.525
H28 -0.665 0.612 1.328

Displacements:
C1 0.063 -0.087 0.059
O2 0.040 -0.021 -0.072
C3 -0.029 -0.124 0.032
C4 0.062 -0.120 -0.028
C5 -0.024 0.035 -0.053
C6 0.139 0.139 -0.057
C7 0.014 0.068 -0.043
C8 -0.048 -0.059 0.119
C9 0.086 0.016 0.146
C10 0.074 -0.012 -0.014
C11 0.069 0.080 0.027
C12 -0.135 -0.020 0.006
O13 -0.036 0.038 0.013
C14 0.036 0.051 -0.046
H15 -0.142 -0.085 -0.073
H16 0.011 -0.148 0.053
H17 -0.018 0.080 0.027
H18 -0.114 -0.016 0.073
H19 0.042 0.052 -0.018
H20 -0.004 -0.098 0.036
H21 -0.121 0.091 0.024
H22 0.029 -0.038 0.040
H23 -0.018 0.000 -0.101
H24 0.063 0.104 0.050
H25 0.062 0.055 -0.086
H26 0.058 0.012 -0.047
H27 -0.003 -0.022 -0.014
H28 -0.074 -0.054 -0.041

Forces:
C1 -4.275 3.143 -6.402
O2 -2.285 -3.822 5.780
C3 1.381 5.453 -2.296
C4 0.271 11.176 4.321
C5 -0.461 -6.701 0.179
C6 -2.521 -6.463 3.022
C7 -0.804 -1.106 5.216
C8 1.706 3.566 -4.198
C9 1.183 1.395 -6.484
C10 -0.047 5.121 1.166
C11 -1.623 -3.212 -0.898
C12 9.465 3.755 -0.438
O13 0.428 1.238 0.141
C14 1.295 -4.154 -0.310
H15 0.935 1.380 2.218
H16 2.711 1.407 0.013
H17 2.120 -1.940 0.439
H18 1.888 -2.159 -0.286
H19 -2.254 -1.822 -0.176
H20 0.822 -0.660 -1.800
H21 0.334 -1.693 -4.382
H22 0.327 -0.347 -1.499
H23 -0.416 0.404 1.260
H24 -1.019 -4.252 4.454
H25 -4.745 -4.235 -2.534
H26 -1.498 0.856 2.634
H27 -2.161 0.886 -0.134
H28 -0.755 2.787 0.996

Work:
C1 0.460
O2 0.214
C3 0.395
C4 0.723
C5 0.116
C6 0.711
C7 0.155
C8 0.396
C9 0.411
C10 0.041
C11 0.197
C12 0.678
O13 -0.017
C14 0.075
H15 0.206
H16 0.089
H17 0.091
H18 0.101
H19 0.093
H20 0.002
H21 0.150
H22 0.019
H23 0.060
H24 0.142
H25 0.155
H26 0.100
H27 0.006
H28 0.068

Sum of the work: 5.834 eV. Energy above the relaxed shape: 5.903 eV